**Conformers, computed (isolated molecules, atoms numbered as in the SMILES, hydrogens last, ±0.1 kcal/mol)**

CC[C@H]1CCC[C@@H]1C(N)=O

conformer: shape, energy above the lowest (kcal/mol)
1: C1-C2-C3-C4 63°; C6-C7-C8-N9 121°; C7-C8-N9-H24 -5°, 0.00
2: C1-C2-C3-C4 64°; C6-C7-C8-N9 130°; C7-C8-N9-H24 1°, 0.06
3: C1-C2-C3-C4 176°; C6-C7-C8-N9 98°; C7-C8-N9-H24 -172°, 0.09
4: C1-C2-C3-C4 178°; C6-C7-C8-N9 152°; C7-C8-N9-H24 9°, 0.73
5: C1-C2-C3-C4 179°; C6-C7-C8-N9 -56°; C7-C8-N9-H24 -11°, 1.92

CC[C@H]1CCC[C@H]1CO

1: C1-C2-C3-C4 178°; C6-C7-C8-O9 -63°; C7-C8-O9-H25 -177°, 0.00
2: C1-C2-C3-C4 66°; C6-C7-C8-O9 177°; C7-C8-O9-H25 60°, 0.06
3: C1-C2-C3-C4 65°; C6-C7-C8-O9 -61°; C7-C8-O9-H25 -178°, 0.10
4: C1-C2-C3-C4 66°; C6-C7-C8-O9 -67°; C7-C8-O9-H25 61°, 0.57
5: C1-C2-C3-C4 64°; C6-C7-C8-O9 55°; C7-C8-O9-H25 69°, 0.60

CC[C@H]1CCC[C@@H]1N(C)C

1: C1-C2-C3-C4 74°; C6-C7-N8-C9 177°, 0.00
2: C1-C2-C3-C4 62°; C6-C7-N8-C9 -172°, 0.83
3: C1-C2-C3-C4 175°; C6-C7-N8-C9 56°, 1.00
4: C1-C2-C3-C4 168°; C6-C7-N8-C9 171°, 1.51
5: C1-C2-C3-C4 165°; C6-C7-N8-C9 68°, 1.99

CC[C@H]1CCC[C@H]1NC(C)=O

1: C1-C2-C3-C4 -180°; C6-C7-N8-C9 -81°; C7-N8-C9-C10 178°, 0.00
2: C1-C2-C3-C4 70°; C6-C7-N8-C9 -162°; C7-N8-C9-C10 -178°, 0.34
3: C1-C2-C3-C4 66°; C6-C7-N8-C9 -145°; C7-N8-C9-C10 178°, 0.40
4: C1-C2-C3-C4 64°; C6-C7-N8-C9 -79°; C7-N8-C9-C10 180°, 0.46
5: C1-C2-C3-C4 161°; C6-C7-N8-C9 -163°; C7-N8-C9-C10 -177°, 1.61

CC[C@H]1CCC[C@H]1OC

1: C1-C2-C3-C4 -179°; C6-C7-O8-C9 -81°, 0.00
2: C1-C2-C3-C4 63°; C6-C7-O8-C9 -79°, 0.33
3: C1-C2-C3-C4 73°; C6-C7-O8-C9 -172°, 1.15
4: C1-C2-C3-C4 168°; C6-C7-O8-C9 -163°, 2.28

CC[C@H]1CCC[C@H]1S

1: C1-C2-C3-C4 179°; C6-C7-S8-H22 179°, 0.00
2: C1-C2-C3-C4 63°; C6-C7-S8-H22 55°, 0.72
3: C1-C2-C3-C4 67°; C6-C7-S8-H22 52°, 1.16
4: C1-C2-C3-C4 151°; C6-C7-S8-H22 55°, 2.84